Conformers (computed, gas phase, atoms numbered as in the SMILES, hydrogens last, ±0.4 kJ/mol)

CSC[P@](C)[C@]1(C(C)(C)C#N)C[C@@H]2CC[C@@H](SC)[C@H]2N[C@@H](C)C1:

{"conformer": "1", "shape": "C1-S2-C3-P4 177°; S2-C3-P4-C5 39°; C3-P4-C6-C7 -162°; P4-C6-C7-C8 66°; C15-C16-S17-C18 62°", "delta_e_kj_per_mol": 0.00}
{"conformer": "2", "shape": "C1-S2-C3-P4 -72°; S2-C3-P4-C5 -85°; C3-P4-C6-C7 68°; P4-C6-C7-C8 -171°; C15-C16-S17-C18 -66°", "delta_e_kj_per_mol": 4.60}
{"conformer": "3", "shape": "C1-S2-C3-P4 164°; S2-C3-P4-C5 39°; C3-P4-C6-C7 -60°; P4-C6-C7-C8 -161°; C15-C16-S17-C18 62°", "delta_e_kj_per_mol": 5.95}
{"conformer": "4", "shape": "C1-S2-C3-P4 -74°; S2-C3-P4-C5 -74°; C3-P4-C6-C7 -164°; P4-C6-C7-C8 -174°; C15-C16-S17-C18 -169°", "delta_e_kj_per_mol": 6.41}
{"conformer": "5", "shape": "C1-S2-C3-P4 -180°; S2-C3-P4-C5 -69°; C3-P4-C6-C7 -62°; P4-C6-C7-C8 -161°; C15-C16-S17-C18 -170°", "delta_e_kj_per_mol": 10.30}

CSC[P@](C)[C@]1(C(C)(C)C#N)C[C@@H]2CC[C@@H](SC)[C@@H]2N[C@@H](C)C1:

{"conformer": "1", "shape": "C1-S2-C3-P4 -74°; S2-C3-P4-C5 -82°; C3-P4-C6-C7 -95°; P4-C6-C7-C8 179°; C15-C16-S17-C18 -71°", "delta_e_kj_per_mol": 0.00}
{"conformer": "2", "shape": "C1-S2-C3-P4 -72°; S2-C3-P4-C5 -78°; C3-P4-C6-C7 -96°; P4-C6-C7-C8 60°; C15-C16-S17-C18 -167°", "delta_e_kj_per_mol": 1.92}
{"conformer": "3", "shape": "C1-S2-C3-P4 178°; S2-C3-P4-C5 45°; C3-P4-C6-C7 -160°; P4-C6-C7-C8 -58°; C15-C16-S17-C18 -67°", "delta_e_kj_per_mol": 2.82}
{"conformer": "4", "shape": "C1-S2-C3-P4 166°; S2-C3-P4-C5 48°; C3-P4-C6-C7 -66°; P4-C6-C7-C8 -162°; C15-C16-S17-C18 -174°", "delta_e_kj_per_mol": 4.43}
{"conformer": "5", "shape": "C1-S2-C3-P4 -74°; S2-C3-P4-C5 -74°; C3-P4-C6-C7 -159°; P4-C6-C7-C8 59°; C15-C16-S17-C18 -70°", "delta_e_kj_per_mol": 8.27}

CSC[P@](C)[C@@]1(C(C)(C)C#N)C[C@H]2CC[C@H](SC)[C@H]2N[C@@H](C)C1:

{"conformer": "1", "shape": "C1-S2-C3-P4 -74°; S2-C3-P4-C5 -81°; C3-P4-C6-C7 70°; P4-C6-C7-C8 81°; C15-C16-S17-C18 -178°", "delta_e_kj_per_mol": 0.00}
{"conformer": "2", "shape": "C1-S2-C3-P4 -72°; S2-C3-P4-C5 -83°; C3-P4-C6-C7 67°; P4-C6-C7-C8 77°; C15-C16-S17-C18 64°", "delta_e_kj_per_mol": 1.84}
{"conformer": "3", "shape": "C1-S2-C3-P4 -71°; S2-C3-P4-C5 -87°; C3-P4-C6-C7 68°; P4-C6-C7-C8 -48°; C15-C16-S17-C18 -65°", "delta_e_kj_per_mol": 2.66}
{"conformer": "4", "shape": "C1-S2-C3-P4 172°; S2-C3-P4-C5 -98°; C3-P4-C6-C7 -91°; P4-C6-C7-C8 52°; C15-C16-S17-C18 69°", "delta_e_kj_per_mol": 4.56}
{"conformer": "5", "shape": "C1-S2-C3-P4 169°; S2-C3-P4-C5 -94°; C3-P4-C6-C7 67°; P4-C6-C7-C8 -49°; C15-C16-S17-C18 -65°", "delta_e_kj_per_mol": 8.45}

CSC[P@](C)[C@H]1C[C@](CN)(N(C)C)N1:

{"conformer": "1", "shape": "C1-S2-C3-P4 69°; S2-C3-P4-C5 -175°; C3-P4-C6-C7 -70°; C7-C8-C9-N10 53°; C8-C9-N10-H28 -65°", "delta_e_kj_per_mol": 0.00}
{"conformer": "2", "shape": "C1-S2-C3-P4 176°; S2-C3-P4-C5 -78°; C3-P4-C6-C7 177°; C7-C8-C9-N10 -73°; C8-C9-N10-H28 -174°", "delta_e_kj_per_mol": 2.74}
{"conformer": "3", "shape": "C1-S2-C3-P4 174°; S2-C3-P4-C5 -78°; C3-P4-C6-C7 179°; C7-C8-C9-N10 170°; C8-C9-N10-H28 35°", "delta_e_kj_per_mol": 3.52}
{"conformer": "4", "shape": "C1-S2-C3-P4 -177°; S2-C3-P4-C5 56°; C3-P4-C6-C7 80°; C7-C8-C9-N10 51°; C8-C9-N10-H28 59°", "delta_e_kj_per_mol": 4.88}
{"conformer": "5", "shape": "C1-S2-C3-P4 -171°; S2-C3-P4-C5 -169°; C3-P4-C6-C7 -66°; C7-C8-C9-N10 143°; C8-C9-N10-H28 -174°", "delta_e_kj_per_mol": 7.70}

CSC[P@](C)[C@@H]1C[C@](CN)(N(C)C)N1:

{"conformer": "1", "shape": "C1-S2-C3-P4 -164°; S2-C3-P4-C5 -168°; C3-P4-C6-C7 48°; C7-C8-C9-N10 52°; C8-C9-N10-H28 180°", "delta_e_kj_per_mol": 0.00}
{"conformer": "2", "shape": "C1-S2-C3-P4 -170°; S2-C3-P4-C5 175°; C3-P4-C6-C7 158°; C7-C8-C9-N10 140°; C8-C9-N10-H28 -154°; hydrogen bond N14-H···N10 2.29 Å", "delta_e_kj_per_mol": 1.08}
{"conformer": "3", "shape": "C1-S2-C3-P4 73°; S2-C3-P4-C5 -175°; C3-P4-C6-C7 46°; C7-C8-C9-N10 54°; C8-C9-N10-H28 -69°", "delta_e_kj_per_mol": 1.96}
{"conformer": "4", "shape": "C1-S2-C3-P4 105°; S2-C3-P4-C5 -69°; C3-P4-C6-C7 163°; C7-C8-C9-N10 169°; C8-C9-N10-H28 40°", "delta_e_kj_per_mol": 2.37}
{"conformer": "5", "shape": "C1-S2-C3-P4 70°; S2-C3-P4-C5 -178°; C3-P4-C6-C7 -80°; C7-C8-C9-N10 52°; C8-C9-N10-H28 66°", "delta_e_kj_per_mol": 7.44}

CSC[P@](C)[C@@H]1C[C@@](CN)(N(C)C)N1:

{"conformer": "1", "shape": "C1-S2-C3-P4 -178°; S2-C3-P4-C5 177°; C3-P4-C6-C7 -91°; C7-C8-C9-N10 -160°; C8-C9-N10-H28 -178°", "delta_e_kj_per_mol": 0.00}
{"conformer": "2", "shape": "C1-S2-C3-P4 -71°; S2-C3-P4-C5 -74°; C3-P4-C6-C7 -79°; C7-C8-C9-N10 -169°; C8-C9-N10-H28 81°", "delta_e_kj_per_mol": 0.82}
{"conformer": "3", "shape": "C1-S2-C3-P4 72°; S2-C3-P4-C5 175°; C3-P4-C6-C7 -91°; C7-C8-C9-N10 -57°; C8-C9-N10-H28 72°", "delta_e_kj_per_mol": 4.92}
{"conformer": "4", "shape": "C1-S2-C3-P4 -175°; S2-C3-P4-C5 167°; C3-P4-C6-C7 154°; C7-C8-C9-N10 -171°; C8-C9-N10-H28 -53°", "delta_e_kj_per_mol": 6.46}
{"conformer": "5", "shape": "C1-S2-C3-P4 -71°; S2-C3-P4-C5 -75°; C3-P4-C6-C7 162°; C7-C8-C9-N10 -56°; C8-C9-N10-H28 77°", "delta_e_kj_per_mol": 8.63}